Tautomeric equilibria, calculated (isolated molecules, 298.15 K, machine-learned potential, ±0.7 kcal/mol)

tautomer A	tautomer B	ΔH (A to B) (kcal/mol)	ΔG (A to B) (kcal/mol)
CSc1cnn[nH]1	CSc1c[nH]nn1	-0.8	-0.8
CSc1cnn[nH]1	CSc1cn[nH]n1	-4.6	-4.6
CSc1cnnc(C(=NO)[N+](=O)[O-])c1Cl	CSC1=C(Cl)C(=C(N=O)[N+](=O)[O-])NN=C1	12.7	13.4
CSc1cnnc(C(=NO)[N+](=O)[O-])c1Cl	CSc1cnnc(C(N=O)[N+](=O)[O-])c1Cl	15.8	15.4
CSc1cnnc(C(=NO)[N+](=O)[O-])c1Cl	CSc1cnnc(C(N=O)=[N+]([O-])O)c1Cl	22.1	21.6